## Conformers of Cc1csc(C#C[C@@H]2CC[C@@H]3C[C@@H](NN)N[C@H](C=O)[C@H]3C2)c1, computed (gas phase, atoms numbered as in the SMILES, hydrogens last, ±0.1 kcal/mol)

conformer: shape | ΔE (kcal/mol)
- 1: C12-C13-N14-N15 -168°; C13-N14-N15-H37 36°; N16-C17-C18-O19 -22°; C7 on C8 axial; C12 on C11 equatorial; C17 on C20 equatorial; C10 on C11 equatorial; N14 on C13 axial; C18 on C17 equatorial; C21 on C20 equatorial | 0.00
- 2: C12-C13-N14-N15 -170°; C13-N14-N15-H37 -39°; N16-C17-C18-O19 -23°; C7 on C8 axial; C12 on C11 equatorial; C17 on C20 equatorial; C10 on C11 equatorial; N14 on C13 axial; C18 on C17 equatorial; C21 on C20 equatorial; hydrogen bond N15-H···N16 2.25 Å | 1.47
- 3: C12-C13-N14-N15 -170°; C13-N14-N15-H37 -37°; N16-C17-C18-O19 141°; C7 on C8 axial; C12 on C11 equatorial; C17 on C20 equatorial; C10 on C11 equatorial; N14 on C13 axial; C18 on C17 equatorial; C21 on C20 equatorial; hydrogen bond N15-H···N16 2.27 Å | 3.16
- 4: C12-C13-N14-N15 -170°; C13-N14-N15-H37 92°; N16-C17-C18-O19 8° | 3.64
- 5: C12-C13-N14-N15 179°; C13-N14-N15-H37 -100°; N16-C17-C18-O19 141° | 4.69